Calculated effects of one substituent (isolated molecules, 298.15 K, ±2 kJ/mol)

Bond dissociation enthalpy

{"substituent": "bromo", "molecule": "O=C(Cc1ccncc1)OCBr", "product": "O=C([CH]c1ccncc1)OCBr + [H]", "bond_dissociation_enthalpy_kj_per_mol": 358}
{"substituent": "hydroxy", "molecule": "O=C(Cc1ccncc1)OCO", "product": "O=C([CH]c1ccncc1)OCO + [H]", "bond_dissociation_enthalpy_kj_per_mol": 359}
{"substituent": "chloro", "molecule": "O=C(Cc1ccncc1)OCCl", "product": "O=C([CH]c1ccncc1)OCCl + [H]", "bond_dissociation_enthalpy_kj_per_mol": 365}
{"substituent": "trimethylsilyl", "molecule": "C[Si](C)(C)COC(=O)Cc1ccncc1", "product": "C[Si](C)(C)COC(=O)[CH]c1ccncc1 + [H]", "bond_dissociation_enthalpy_kj_per_mol": 365}
{"substituent": "dimethylamino", "molecule": "CN(C)COC(=O)Cc1ccncc1", "product": "CN(C)COC(=O)[CH]c1ccncc1 + [H]", "bond_dissociation_enthalpy_kj_per_mol": 369}

Deprotonation enthalpy

{"substituent": "carboxy", "molecule": "O=C(O)CNc1cccc(C2CC2)c1", "product": "O=C(O)C[N-]c1cccc(C2CC2)c1", "deprotonation_enthalpy_kj_per_mol": 1438}
{"substituent": "methylsulfonyl", "molecule": "CS(=O)(=O)CNc1cccc(C2CC2)c1", "product": "CS(=O)(=O)C[N-]c1cccc(C2CC2)c1", "deprotonation_enthalpy_kj_per_mol": 1458}
{"substituent": "formyl", "molecule": "O=CCNc1cccc(C2CC2)c1", "product": "O=CC[N-]c1cccc(C2CC2)c1", "deprotonation_enthalpy_kj_per_mol": 1498}
{"substituent": "tert-butyl", "molecule": "CC(C)(C)CNc1cccc(C2CC2)c1", "product": "CC(C)(C)C[N-]c1cccc(C2CC2)c1", "deprotonation_enthalpy_kj_per_mol": 1507}
{"substituent": "methoxy", "molecule": "COCNc1cccc(C2CC2)c1", "product": "COC[N-]c1cccc(C2CC2)c1", "deprotonation_enthalpy_kj_per_mol": 1508}

Hydrolysis of the C(=O)-N bond with O

{"substituent": "fluoro", "molecule": "O=C(CCl)Nc1cccc(F)c1", "product": "Nc1cccc(F)c1 + O=C(O)CCl", "reaction_enthalpy_kj_per_mol": 23}
{"substituent": "carboxy", "molecule": "O=C(CCl)Nc1cccc(C(=O)O)c1", "product": "Nc1cccc(C(=O)O)c1 + O=C(O)CCl", "reaction_enthalpy_kj_per_mol": 23}
{"substituent": "hydroxymethyl", "molecule": "O=C(CCl)Nc1cccc(CO)c1", "product": "Nc1cccc(CO)c1 + O=C(O)CCl", "reaction_enthalpy_kj_per_mol": 25}
{"substituent": "ethyl", "molecule": "CCc1cccc(NC(=O)CCl)c1", "product": "CCc1cccc(N)c1 + O=C(O)CCl", "reaction_enthalpy_kj_per_mol": 26}
{"substituent": "methoxy", "molecule": "COc1cccc(NC(=O)CCl)c1", "product": "COc1cccc(N)c1 + O=C(O)CCl", "reaction_enthalpy_kj_per_mol": 27}